Geometry and vibrations, computed (gas phase, Å, at the energy minimum)

**O=C(CCl)SCc1ccco1, C7H7ClO2S**

Vibrational wavenumbers, cm⁻¹: 18, 37, 53, 61, 117, 186, 203, 293, 337, 383, 495, 589, 610, 627, 683, 720, 741, 752, 783, 832, 856, 884, 901, 938, 956, 1030, 1076, 1102, 1164, 1191, 1215, 1246, 1282, 1291, 1302, 1426, 1441, 1477, 1544, 1641, 1741, 3087, 3098, 3154, 3174, 3262, 3273, 3293
Zero-point energy: 338.3 kJ/mol
Entropy at 298.15 K (vibrations below 60 cm^-1 counted as 60): 446.3 J/(mol K)
Rotational constants (GHz): 2.457, 0.372, 0.350

18
O=C(CCl)SCc1ccco1
H -3.35 1.60 -0.92
C 1.04 -0.38 -1.09
H -0.43 -2.00 0.96
C 2.12 -0.46 2.30
S 0.23 1.22 -1.41
C 1.07 -1.29 2.49
O -1.79 -0.43 -1.00
H 2.01 -0.31 -1.57
H 0.78 -1.74 3.42
C -1.45 0.70 -1.25
C -2.45 1.82 -1.47
C 0.44 -1.43 1.21
H 0.44 -1.14 -1.58
C 1.17 -0.68 0.35
Cl -2.87 1.89 -3.20
H 2.88 -0.06 2.96
H -2.04 2.78 -1.19
O 2.20 -0.07 1.00

**COc1cccc(Sc2cscn2)c1N(C)C, C12H14N2OS2**

Vibrational wavenumbers, cm⁻¹: 4, 35, 42, 66, 81, 98, 158, 179, 182, 202, 215, 234, 240, 270, 289, 311, 340, 377, 387, 432, 462, 491, 520, 560, 576, 595, 644, 654, 675, 730, 762, 775, 804, 824, 834, 875, 889, 891, 918, 971, 980, 1079, 1095, 1102, 1105, 1119, 1166, 1182, 1182, 1184, 1212, 1220, 1226, 1252, 1287, 1315, 1319, 1350, 1435, 1439, 1461, 1472, 1486, 1488, 1494, 1498, 1504, 1507, 1511, 1518, 1530, 1618, 1627, 2980, 2999, 3022, 3063, 3068, 3092, 3115, 3121, 3154, 3191, 3210, 3223, 3228, 3265
Zero-point energy: 635.7 kJ/mol
Entropy at 298.15 K (vibrations below 60 cm^-1 counted as 60): 552.7 J/(mol K)
Rotational constants (GHz): 0.686, 0.275, 0.239

31
COc1cccc(Sc2cscn2)c1N(C)C
C -0.57 -2.63 0.81
C -1.56 0.90 -1.65
C 0.86 0.82 -1.51
C -0.77 0.06 1.51
H 3.73 2.34 1.40
C -0.93 -0.93 2.48
N 1.71 1.85 1.72
H 0.96 1.81 -1.95
H -1.66 0.08 -2.37
S -1.00 1.74 2.01
H 0.94 0.07 -2.31
H -2.46 0.94 -1.04
C 0.58 3.70 0.89
H 0.06 -3.27 -2.93
H 0.73 -3.76 -1.35
C -0.83 -2.27 2.12
C 2.69 2.61 1.31
H -1.10 -0.64 3.51
S 2.22 4.12 0.63
N -0.40 0.76 -0.79
H -1.03 -3.80 -1.63
C -0.42 -1.64 -0.16
C -0.11 -3.26 -1.86
C 0.51 2.47 1.48
C -0.52 -0.28 0.17
H -0.94 -3.03 2.88
H -0.23 4.33 0.58
H -0.49 -3.67 0.55
H 1.68 0.67 -0.81
H -1.47 1.83 -2.21
O -0.20 -1.90 -1.48

**CC(C)(C)c1cc2ccccc2c(COc2ccccc2)n1, C20H21NO**

Vibrational wavenumbers, cm⁻¹: 18, 27, 41, 59, 79, 105, 151, 164, 182, 208, 234, 250, 272, 275, 292, 320, 324, 330, 335, 391, 402, 422, 439, 468, 494, 509, 517, 531, 549, 559, 582, 621, 623, 704, 713, 722, 742, 764, 765, 793, 813, 827, 840, 871, 892, 905, 908, 944, 949, 957, 963, 979, 980, 996, 1003, 1013, 1017, 1039, 1045, 1050, 1052, 1074, 1087, 1108, 1129, 1170, 1176, 1185, 1199, 1226, 1246, 1253, 1255, 1279, 1294, 1322, 1334, 1363, 1366, 1389, 1391, 1395, 1401, 1419, 1424, 1453, 1479, 1483, 1491, 1496, 1498, 1506, 1507, 1512, 1531, 1534, 1537, 1618, 1633, 1638, 1651, 1672, 3027, 3028, 3032, 3056, 3100, 3102, 3106, 3110, 3110, 3123, 3130, 3178, 3182, 3189, 3190, 3202, 3203, 3204, 3210, 3216, 3218
Zero-point energy: 949.0 kJ/mol
Entropy at 298.15 K (vibrations below 60 cm^-1 counted as 60): 585.2 J/(mol K)
Rotational constants (GHz): 0.343, 0.236, 0.166

43
CC(C)(C)c1cc2ccccc2c(COc2ccccc2)n1
C 1.71 2.58 2.86
H 3.03 -2.16 -2.21
C 1.98 -2.32 -2.46
H 2.75 3.38 -0.28
O -1.03 -0.73 2.76
H -0.33 -2.28 1.56
C -2.21 -0.50 2.10
C -4.69 0.05 0.97
N 0.70 -1.00 -0.22
H -2.97 0.41 3.88
C 1.26 -0.29 -1.24
H -0.78 -0.33 -3.07
H 2.23 1.52 -1.85
C -3.71 -0.58 0.23
H -3.90 -0.86 -0.80
C 0.02 -1.36 2.04
H 2.70 4.30 2.01
C 1.16 1.34 2.62
C 1.77 1.53 0.26
H -0.71 -1.87 -2.21
C 2.28 3.32 1.80
H 1.85 -0.70 -4.63
C 0.65 -0.49 0.99
H -5.66 0.26 0.53
H 0.75 -1.63 2.80
C 2.31 2.81 0.53
H 1.93 -2.87 -3.40
H -1.70 -1.34 0.18
C -4.43 0.41 2.29
H 0.71 0.78 3.42
C 1.18 0.79 1.31
H 2.94 0.04 -3.46
C 1.89 -0.16 -3.68
C -3.19 0.14 2.86
H 1.38 0.79 -3.83
H 1.54 -2.94 -1.68
C -2.46 -0.86 0.78
C 1.24 -0.99 -2.59
H -5.19 0.90 2.88
C -0.22 -1.26 -2.97
C 1.79 0.96 -1.03
H 1.69 2.99 3.86
H -0.27 -1.79 -3.92